Conformers (calculated, gas phase, atoms numbered as in the SMILES, hydrogens last, from a machine-learned potential, ±0.4 kJ/mol)

COC(=O)[C@H](C1CCCCC1)[C@@H]1CN[C@H](C(C)C)C1:

conformer	shape	energy above the lowest (kJ/mol)
1	C1-O2-C3-O4 -2°; O2-C3-C5-C6 -101°; C3-C5-C6-C7 58°; C3-C5-C12-C13 -62°; N14-C15-C16-C17 -176°; C5 on C6 equatorial	0.0
2	C1-O2-C3-O4 2°; O2-C3-C5-C6 -134°; C3-C5-C6-C7 -178°; C3-C5-C12-C13 69°; N14-C15-C16-C17 -63°; C5 on C6 equatorial	7.1
3	C1-O2-C3-O4 -1°; O2-C3-C5-C6 53°; C3-C5-C6-C7 177°; C3-C5-C12-C13 76°; N14-C15-C16-C17 -62°; C5 on C6 equatorial	10.0
4	C1-O2-C3-O4 0°; O2-C3-C5-C6 -120°; C3-C5-C6-C7 60°; C3-C5-C12-C13 -35°; N14-C15-C16-C17 60°; C5 on C6 axial	12.1
5	C1-O2-C3-O4 0°; O2-C3-C5-C6 -116°; C3-C5-C6-C7 59°; C3-C5-C12-C13 -35°; N14-C15-C16-C17 60°; C5 on C6 axial	12.3

COC(=O)[C@H](C1CCCCC1)[C@@H]1CN[C@@H](C(C)C)C1:

conformer	shape	energy above the lowest (kJ/mol)
1	C1-O2-C3-O4 -1°; O2-C3-C5-C6 48°; C3-C5-C6-C7 178°; C3-C5-C12-C13 73°; N14-C15-C16-C17 177°; C5 on C6 equatorial	0.0
2	C1-O2-C3-O4 0°; O2-C3-C5-C6 -125°; C3-C5-C6-C7 -179°; C3-C5-C12-C13 70°; N14-C15-C16-C17 67°; C5 on C6 equatorial	3.2
3	C1-O2-C3-O4 -2°; O2-C3-C5-C6 -61°; C3-C5-C6-C7 -51°; C3-C5-C12-C13 65°; N14-C15-C16-C17 179°; C5 on C6 equatorial	6.0
4	C1-O2-C3-O4 -2°; O2-C3-C5-C6 -70°; C3-C5-C6-C7 -51°; C3-C5-C12-C13 65°; N14-C15-C16-C17 60°; C5 on C6 equatorial	8.2
5	C1-O2-C3-O4 1°; O2-C3-C5-C6 -133°; C3-C5-C6-C7 55°; C3-C5-C12-C13 38°; N14-C15-C16-C17 -64°; C5 on C6 equatorial	14.5

COC(=O)[C@H](/C=N/O)[P@](C)n1ncnn1:

conformer	shape	energy above the lowest (kJ/mol)
1	C1-O2-C3-O4 5°; O2-C3-C5-C6 -146°; C3-C5-C6-N7 -123°; C6-N7-O8-H21 -180°; C3-C5-P9-C10 47°	0.0
2	C1-O2-C3-O4 4°; O2-C3-C5-C6 -162°; C3-C5-C6-N7 135°; C6-N7-O8-H21 178°; C3-C5-P9-C10 158°	5.9
3	C1-O2-C3-O4 -2°; O2-C3-C5-C6 34°; C3-C5-C6-N7 128°; C6-N7-O8-H21 178°; C3-C5-P9-C10 164°	7.5
4	C1-O2-C3-O4 0°; O2-C3-C5-C6 9°; C3-C5-C6-N7 128°; C6-N7-O8-H21 180°; C3-C5-P9-C10 -83°	8.8
5	C1-O2-C3-O4 -1°; O2-C3-C5-C6 32°; C3-C5-C6-N7 -119°; C6-N7-O8-H21 179°; C3-C5-P9-C10 47°	9.0

COC(=O)[C@H](/C=N\O)[P@](C)n1ncnn1:

conformer	shape	energy above the lowest (kJ/mol)
1	C1-O2-C3-O4 4°; O2-C3-C5-C6 -149°; C3-C5-C6-N7 158°; C6-N7-O8-H21 -180°; C3-C5-P9-C10 54°	0.0
2	C1-O2-C3-O4 5°; O2-C3-C5-C6 -166°; C3-C5-C6-N7 150°; C6-N7-O8-H21 -176°; C3-C5-P9-C10 150°	2.5
3	C1-O2-C3-O4 -3°; O2-C3-C5-C6 34°; C3-C5-C6-N7 142°; C6-N7-O8-H21 -176°; C3-C5-P9-C10 165°	7.7
4	C1-O2-C3-O4 -4°; O2-C3-C5-C6 -47°; C3-C5-C6-N7 -48°; C6-N7-O8-H21 -178°; C3-C5-P9-C10 -78°	10.2